Geometry (computed, isolated molecules, Å, at the energy minimum)

C=C(C)[C@@H](C#N)C[S@](C)=O, C7H11NOS

21
C=C(C)[C@@H](C#N)C[S@](C)=O C7H11NOS
H -3.2276 -0.8968 -0.3509
S 0.4642 0.9520 -1.4896
H -0.7338 -2.4470 1.5995
C -2.4792 -0.2209 0.0385
C -1.3302 -0.6842 0.5309
O -0.1954 2.2597 -1.2561
N 0.4733 -0.3250 3.4702
H -0.1247 -2.3700 -0.0470
C 0.9598 0.3590 0.1504
H 1.4329 -0.6171 0.0395
C -0.2909 0.2968 1.0381
H 1.6766 1.0708 0.5604
H 2.5768 2.0419 -1.3934
H -0.7272 1.2969 1.0525
C -0.9863 -2.1417 0.5833
H 2.7124 0.3759 -2.0564
H -2.6881 0.8391 0.0018
H 2.0525 1.6909 -3.0625
C 2.1332 1.2982 -2.0524
C 0.1245 -0.0356 2.4062
H -1.8230 -2.7431 0.2371

Rotational constants (GHz): 1.646, 0.771, 0.653

CC(=O)c1n[nH]nc1P(C)C, C6H10N3OP

21
CC(=O)c1n[nH]nc1P(C)C C6H10N3OP
C -0.7041 -0.9606 -0.1451
H 2.4305 0.8935 0.2710
N -1.1520 -1.9045 0.6897
C 0.5351 2.5904 1.6516
H -0.9895 -2.5136 -3.2088
C 1.8839 1.4262 -0.5069
N -1.0879 -1.3169 1.8620
C -0.6208 -1.1815 -1.5997
N -0.6342 -0.0679 1.8827
C -0.3720 0.1981 0.5986
H -1.3650 -1.7880 2.7052
H 1.1759 1.9603 2.2668
H -0.3930 2.7783 2.1872
P 0.1730 1.8368 0.0192
H 1.8463 0.8282 -1.4136
H -2.2114 -2.5688 -1.9094
H -0.6510 -3.3165 -1.6483
H 2.3995 2.3605 -0.7284
C -1.1496 -2.4804 -2.1362
H 1.0283 3.5459 1.4734
O -0.1421 -0.3194 -2.3111

Rotational constants (GHz): 1.436, 0.818, 0.561

O=CC[C@@H](CCl)C[C@@H]1CO1, C7H11ClO2

21
O=CC[C@@H](CCl)C[C@@H]1CO1 C7H11ClO2
H -2.0909 -2.0668 -2.7753
H -0.5914 -0.5944 2.1518
C 0.6211 0.0478 0.4732
H -0.0541 -1.9138 1.1076
H 0.1513 -1.5238 -1.8129
Cl 1.5895 -1.2980 2.6584
H -1.4357 0.4522 -0.0764
H 1.5918 1.2880 1.9593
H 0.0290 1.8863 1.4668
C -0.4994 0.1677 -0.5653
H -2.8554 -0.7466 -1.7518
C -2.0298 -1.4310 -1.9022
C -0.7262 -1.0989 -1.3353
O 1.9862 2.0991 -0.9572
C 1.6243 2.3639 0.1641
C 0.9366 1.4017 1.0897
H 1.8056 3.3696 0.5833
H -0.2348 0.9570 -1.2703
H 1.5189 -0.3150 -0.0326
C 0.2307 -0.9619 1.5407
O -1.5673 -2.0830 -0.7156

Rotational constants (GHz): 1.110, 0.804, 0.500

CC(=O)[C@@H](NC(=O)c1ccccc1)C1CC1, C13H15NO2

31
CC(=O)[C@@H](NC(=O)c1ccccc1)C1CC1 C13H15NO2
O 1.6529 -1.8430 -1.6732
H -3.2160 -0.1442 1.7431
C -1.7653 -1.9690 4.2128
H -2.0030 -2.4764 5.1370
C 1.5000 -0.5613 -3.6734
H 2.0183 3.1035 -2.7951
H 0.3248 -2.4504 4.3037
H 2.1737 0.2877 -3.7838
O -1.6737 0.8867 0.1048
H 0.8765 -1.2881 2.2113
C -0.1495 -1.3104 2.5521
H 0.3896 2.3870 -3.1767
H -3.7824 -1.3221 3.8620
C -2.4589 -0.6648 2.3110
H 0.5646 -0.2950 -4.1646
H 0.7211 -1.1426 0.1180
H 2.3813 1.3693 -1.0315
C 1.3678 1.5107 -1.3860
H 1.9327 -1.4409 -4.1385
C 0.7022 2.8051 -1.0215
H -0.4142 0.4758 -1.9114
C -2.7656 -1.3194 3.4959
N 0.2582 -0.2745 -0.1024
C 0.5359 0.2468 -1.4187
C -1.1515 -0.6654 1.8276
H -0.3558 2.7619 -0.8147
H 1.2682 3.5017 -0.4228
C 1.2635 -0.8303 -2.2148
C -0.8927 0.0536 0.5416
C 1.1540 2.5672 -2.4345
C -0.4570 -1.9591 3.7425

Rotational constants (GHz): 1.067, 0.278, 0.245

CO[C@@H](C)NC(=O)c1ccccc1, C10H13NO2

26
CO[C@@H](C)NC(=O)c1ccccc1 C10H13NO2
C 0.2923 -2.0951 -1.7211
C -1.5864 -1.1370 -0.5555
H -0.0709 2.5293 -0.6760
H 1.5335 3.2442 -0.4363
H 0.0701 4.1912 -0.0667
H 0.2434 1.2715 3.4230
C 1.2382 1.3039 2.9783
H -2.0147 -0.3721 0.0784
H -2.5481 -3.8141 -2.3950
C -1.8987 -3.0665 -1.9625
C -0.2242 -1.1335 -0.8540
H 2.1065 1.5219 1.0033
C -0.5398 -3.0642 -2.2643
C 1.1288 1.5272 1.4891
C -2.4220 -2.0987 -1.1133
H 1.7877 2.1239 3.4328
H -0.1321 -3.8129 -2.9285
H -0.4559 0.1425 1.3349
O 0.5079 2.7781 1.3060
O 1.7508 0.1824 -0.9119
H -3.4793 -2.0854 -0.8908
H 1.7522 0.3676 3.1828
H 1.3455 -2.0600 -1.9592
C 0.5147 3.2011 -0.0453
C 0.7259 -0.1075 -0.3175
N 0.3747 0.4620 0.8693

Rotational constants (GHz): 1.780, 0.399, 0.385

C=C(C)C=C=C[C@@H]1CO1, C8H10O

19
C=C(C)C=C=C[C@@H]1CO1 C8H10O
C 0.7082 -1.1930 -0.7223
H 0.7275 -1.4892 -1.7657
C -1.8339 1.4458 -0.0898
C 0.6726 -2.2807 0.2783
C 0.6998 1.3382 -0.0347
H -1.9369 0.5717 0.5539
H -1.3188 4.0127 0.6698
H 1.6469 1.8392 0.1343
H -1.8996 1.0899 -1.1183
H 0.6333 -1.9660 1.3141
C -0.5223 2.1278 0.1503
H 1.6620 -3.7706 -1.0051
C 0.7075 0.0733 -0.3915
H -2.6628 2.1226 0.1012
H 0.5264 3.8799 0.6924
O -0.1881 -3.3839 -0.0357
H 1.5887 -4.2274 0.7737
C -0.4333 3.4109 0.5248
C 1.2229 -3.6014 -0.0297

Rotational constants (GHz): 5.026, 0.647, 0.601